Electron affinities of radicals, calculated (isolated molecules, 298.15 K, ±0.4 kcal/mol):

radical: anion; electron affinity (kcal/mol)
CN(C)C(=O)[CH]N: CN(C)C(=O)[CH-]N; 20.5
CN(C)C(=O)C[NH]: CN(C)C(=O)C[NH-]; 26.3
CN(C)C(=O)[CH]Oc1ccccc1: CN(C)C(=O)[CH-]Oc1ccccc1; 39.1
CN(C)C(=O)[CH]Cl: CN(C)C(=O)[CH-]Cl; 41.3
CN(C)C(=O)[CH][Si](C)(C)C: CN(C)C(=O)[CH-][Si](C)(C)C; 46.8